# Proton affinities, calculated (gas phase, 298.15 K, from a machine-learned potential, ±2 kJ/mol)

## COC(=O)CN(C)C(=O)CCl

ion formed	atom	proton affinity (kJ/mol)
COC(=O)CN(C)C(=[OH+])CCl	O	899.4

## COC(=O)CN(C)C(=O)CNC(C)=O

ion formed	atom	proton affinity (kJ/mol)
COC(=O)CN(C)C(=[OH+])CNC(C)=O	O	943.2
COC(=O)CN(C)C(=O)CNC(C)=[OH+]	O	922.9

## COC(=O)CN(C)C(=O)CO

ion formed	atom	proton affinity (kJ/mol)
COC(=O)CN(C)C(=[OH+])CO	O	911.0